# Enthalpies of homolysis of CSc1cc(NC(C)=O)n[nH]1 (calculated, gas phase, 298.15 K, from a machine-learned potential, ±2 kJ/mol)

{"bond": "C-S", "radicals_formed": "[CH3] (methyl radical) + CC(=O)Nc1cc([S])[nH]n1", "enthalpy_of_homolysis_kj_per_mol": 260.7}
{"bond": "C-S", "radicals_formed": "C[S] + CC(=O)Nc1c[c][nH]n1", "enthalpy_of_homolysis_kj_per_mol": 387.3}
{"bond": "C-N", "radicals_formed": "CSc1c[c]n[nH]1 + CC([NH])=O", "enthalpy_of_homolysis_kj_per_mol": 484.3}
{"bond": "C-N", "radicals_formed": "CSc1cc([NH])n[nH]1 + C[C]=O (acetyl radical)", "enthalpy_of_homolysis_kj_per_mol": 352.2}
{"bond": "C-C", "radicals_formed": "CSc1cc(N[C]=O)n[nH]1 + [CH3] (methyl radical)", "enthalpy_of_homolysis_kj_per_mol": 372.1}
{"bond": "C-H", "radicals_formed": "[CH2]Sc1cc(NC(C)=O)n[nH]1 + [H] (hydrogen atom)", "enthalpy_of_homolysis_kj_per_mol": 397.6}
{"bond": "C-H", "radicals_formed": "CSc1[c]c(NC(C)=O)n[nH]1 + [H] (hydrogen atom)", "enthalpy_of_homolysis_kj_per_mol": 508.8}
{"bond": "N-H", "radicals_formed": "CSc1cc([N]C(C)=O)n[nH]1 + [H] (hydrogen atom)", "enthalpy_of_homolysis_kj_per_mol": 411.1}
{"bond": "C-H", "radicals_formed": "[CH2]C(=O)Nc1cc(SC)[nH]n1 + [H] (hydrogen atom)", "enthalpy_of_homolysis_kj_per_mol": 409.9}
{"bond": "N-H", "radicals_formed": "CSC1=CC(NC(C)=O)=N[N]1 + [H] (hydrogen atom)", "enthalpy_of_homolysis_kj_per_mol": 381.1}